# Calculated reaction enthalpies from bond strengths (isolated molecules, 298.15 K, bond dissociation enthalpies in kJ/mol, ±2 kJ/mol)

CP(C)C1NC1OC(F)(F)F + CCl (chloromethane) → COC(F)(F)F + CP(C)C1NC1Cl
Broken: O-C in CP(C)C1NC1OC(F)(F)F 440, C-Cl in CCl (chloromethane) 350
Formed: O-C in COC(F)(F)F 407, C-Cl in CP(C)C1NC1Cl 370
ΔH = 790 - 777 = 13 kJ/mol